Geometry, calculated (gas phase, Å, at the energy minimum):

17
C4H11NS
H 0.8447 -2.0097 2.4913
H 1.2956 1.4667 -0.5844
H -0.7621 0.6357 -2.6962
C 0.1147 -1.5400 1.8366
S -1.0381 -0.6992 3.0064
H 1.3447 -0.0230 1.3375
H -2.0447 -0.5090 2.1478
C -0.1862 1.3780 -2.1431
H -0.6400 -0.8839 -0.6176
H -0.8917 2.0577 -1.6653
C 0.7118 0.7089 -1.1135
N 0.7885 -0.7269 0.8686
H -0.8298 0.5628 0.3730
H -0.4417 -2.3231 1.3273
C -0.0872 -0.0925 -0.1033
H 1.4264 0.0461 -1.6026
H 0.3953 1.9514 -2.8625

Structure: CCCNCS

27
C10H13O3P
C 0.4224 -2.5630 -3.6249
H -0.7608 1.7370 0.6961
H 2.1409 -1.8135 -2.3625
H -2.3469 0.8087 2.4426
H -1.0158 -1.1572 3.5945
H -1.9802 2.5386 2.6320
C 0.5407 0.7775 2.0842
C 1.0350 0.9584 -2.6700
C 1.2546 -1.6223 -2.9404
C 0.6900 -0.4032 -3.1339
H 1.4701 0.2167 2.1412
C 0.9420 0.8189 -0.3249
O 0.3572 1.2968 -1.4417
P -0.2422 1.1816 3.6565
C -0.5826 -1.8403 -4.1773
H -2.5840 1.6213 4.0056
H 2.1072 1.0411 -2.5183
H -1.4329 -2.1005 -4.7795
C 0.1428 1.1695 0.8676
H -1.0180 -0.4796 5.2380
H 0.5535 -3.6278 -3.6953
H 0.5029 -0.9691 4.4954
O 1.9736 0.1921 -0.3246
C -0.4719 -0.5261 4.2968
C -1.9514 1.5659 3.1204
H 0.6937 1.6996 -3.3862
O -0.4399 -0.5213 -3.8913

Structure: CP(C)/C=C/C(=O)OCc1ccco1